**Reaction energies, calculated (isolated molecules, 298.15 K, ±0.8 kcal/mol)**

reaction: reaction enthalpy (kcal/mol)
- NCc1cnccc1-c1ccccc1 + methane, C = methylamine, CN + Cc1cnccc1-c1ccccc1: 5.0
- NCc1cnccc1-c1ccccc1 + nitric acid, O[N+](=O)[O-] = NCc1cnccc1-c1ccc([N+](=O)[O-])cc1 + water, O: -30.6
- NCc1cnccc1-c1ccccc1 + chlorine, ClCl = NC(Cl)c1cnccc1-c1ccccc1 + hydrogen chloride, Cl: -33.4
- NCc1cnccc1-c1ccccc1 + chlorine, ClCl = NCc1c(-c2ccccc2)ccnc1Cl + hydrogen chloride, Cl: -31.4
- NCc1cnccc1Br + nitric acid, O[N+](=O)[O-] = NCc1cnc([N+](=O)[O-])cc1Br + water, O: -27.5
- NCc1cnccc1Br + nitric acid, O[N+](=O)[O-] = NCc1c(Br)ccnc1[N+](=O)[O-] + water, O: -26.4
- NCc1cnccc1Br + chlorine, ClCl = NCc1c(Br)ccnc1Cl + hydrogen chloride, Cl: -29.8
- NCc1cnccc1Br + chlorine, ClCl = NC(Cl)c1cnccc1Br + hydrogen chloride, Cl: -31.4
- NCc1cnccc1C(F)(F)F + methane, C = Cc1ccncc1CN + fluoroform, FC(F)F: 2.2
- NCc1cnccc1C(F)(F)F + nitric acid, O[N+](=O)[O-] = NCc1cncc([N+](=O)[O-])c1C(F)(F)F + water, O: -18.7
- NCc1cnccc1C(F)(F)F + nitric acid, O[N+](=O)[O-] = NCc1cnc([N+](=O)[O-])cc1C(F)(F)F + water, O: -27.0
- NCc1cnccc1C(F)(F)F + methane, C = methylamine, CN + Cc1cnccc1C(F)(F)F: 3.3